A distorted molecule, calculated positions (nm) and forces (kJ/mol/nm, ±9). Atoms in the order of the SMILES, hydrogens last

CC#CC/C=N/C

Energy above the relaxed shape: 56.3 kJ/mol

16
positions, forces
C -0.0118 -0.0782 -0.3575 397 4392 1158
C -0.0354 -0.0713 -0.2121 -255 -217 -961
C -0.0621 -0.0712 -0.0949 -235 -25 184
C -0.0928 -0.0698 0.0475 -8 -1930 -120
C 0.0123 -0.0063 0.1258 -2349 3537 2084
N -0.0253 0.0912 0.2080 1350 -2827 -1285
C 0.0830 0.1490 0.2844 -275 1727 -314
H -0.0049 -0.1716 -0.3920 225 -3522 -1120
H 0.0842 -0.0256 -0.3779 -502 -407 -8
H -0.0873 -0.0235 -0.4171 176 -281 536
H -0.0974 -0.1745 0.0860 -45 340 -477
H -0.1878 -0.0284 0.0716 -658 552 -32
H 0.1099 -0.0368 0.1019 1586 -192 249
H 0.1784 0.1067 0.2603 741 -70 -377
H 0.0788 0.2592 0.2601 413 -1020 424
H 0.0738 0.1389 0.3921 -560 -59 59

Bond to hydrogen, length, relaxed length, force on H away from its neighbour:
C1–H8 0.0998 0.1089 3699
C1–H9 0.1114 0.1089 -624
C1–H10 0.1107 0.1089 -548
C4–H11 0.1116 0.1092 -481
C4–H12 0.1064 0.1089 795
C5–H13 0.1050 0.1096 1473
C7–H14 0.1071 0.1095 773
C7–H15 0.1129 0.1088 -1102
C7–H16 0.1086 0.1089 111